Relaxed molecules, calculated positions (bohr). Atoms in the order of the SMILES, hydrogens last

## C=CCC[SiH2]S(C)(=O)=O

atom x y z
C1 -2.477 -1.563 -4.434
C2 -0.783 -3.160 -3.474
C3 1.745 -2.376 -2.472
C4 1.978 -2.814 0.394
Si5 -0.229 -0.926 2.375
S6 0.632 3.052 1.399
C7 -0.888 4.987 3.674
O8 -0.467 3.654 -1.029
O9 3.328 3.351 1.745
H10 -2.090 0.443 -4.536
H11 -4.285 -2.222 -5.117
H12 -1.234 -5.159 -3.359
H13 2.069 -0.387 -2.907
H14 3.228 -3.458 -3.411
H15 3.884 -2.348 1.036
H16 1.672 -4.811 0.841
H17 -2.945 -1.304 1.928
H18 0.346 -1.117 5.097
H19 -0.153 4.538 5.537
H20 -0.413 6.920 3.152
H21 -2.918 4.694 3.559

Double bonds: C1=C2, S6=O8, S6=O9

## COc1ccc(C/C(O)=C/[N+](=O)[O-])cc1

atom x y z
C1 -0.481 -6.983 4.687
O2 -2.222 -5.792 3.040
C3 -1.696 -3.383 2.340
C4 -3.451 -2.244 0.731
C5 -3.083 0.212 -0.078
C6 -0.971 1.600 0.689
C7 -0.548 4.243 -0.247
C8 0.938 4.449 -2.652
O9 1.278 6.818 -3.385
C10 1.818 2.397 -3.904
N11 3.228 2.616 -6.174
O12 3.963 0.681 -7.184
O13 3.665 4.763 -7.048
C14 0.757 0.445 2.291
C15 0.421 -2.032 3.125
H16 -1.239 -8.852 5.050
H17 1.377 -7.152 3.810
H18 -0.316 -5.952 6.464
H19 -5.086 -3.322 0.149
H20 -4.455 1.073 -1.328
H21 -2.346 5.199 -0.580
H22 0.453 5.371 1.161
H23 2.263 6.730 -4.962
H24 1.526 0.489 -3.283
H25 2.407 1.482 2.912
H26 1.804 -2.865 4.369

Double bonds: C8=C10, N11=O12
Aromatic bonds: C3:C4, C3:C15, C4:C5, C5:C6, C6:C14, C14:C15

C8=C10 Z: O9 and N11 on the same side